Bonds broken and formed (calculated, isolated molecules, 298.15 K, bond dissociation enthalpies in kcal/mol, machine-learned potential, ±0.5 kcal/mol)

CC(C)c1nnsn1 + C (methane) -> CC (ethane) + CCc1nnsn1; broken C-C in CC(C)c1nnsn1 78.2, C-H in C (methane) 104.7; formed C-C in CC (ethane) 90.0, C-H in CCc1nnsn1 88.7; ΔH 182.9 - 178.7 = 4.2 kcal/mol